Computed geometry and vibrations (isolated molecules, Å, at the energy minimum)

**O=S(=O)(c1cn[nH]c1/N=C\[C@@H]1CCCCS1)[C@@H]1CCSC1, C13H19N3O2S3**

Harmonic vibrations (cm^-1): 22, 27, 39, 43, 51, 59, 90, 99, 118, 148, 168, 176, 204, 231, 261, 270, 281, 309, 336, 352, 373, 393, 404, 422, 486, 492, 507, 541, 553, 583, 598, 628, 670, 682, 690, 703, 716, 756, 781, 805, 829, 852, 885, 894, 895, 905, 924, 943, 946, 959, 996, 1002, 1034, 1046, 1074, 1076, 1102, 1104, 1116, 1122, 1136, 1144, 1178, 1187, 1199, 1209, 1231, 1236, 1241, 1265, 1286, 1296, 1305, 1306, 1318, 1332, 1340, 1351, 1359, 1375, 1379, 1394, 1397, 1407, 1451, 1470, 1480, 1486, 1488, 1499, 1499, 1508, 1514, 1582, 1712, 3026, 3031, 3034, 3044, 3061, 3068, 3070, 3078, 3079, 3081, 3088, 3096, 3109, 3117, 3124, 3132, 3149, 3266, 3662
Zero-point energy: 8.781 eV
Entropy at 298.15 K (vibrations below 60 cm^-1 counted as 60): 623.3 J/(mol K)
Rotational constants (GHz): 0.435, 0.146, 0.132

40
O=S(=O)(c1cn[nH]c1/N=C\[C@@H]1CCCCS1)[C@@H]1CCSC1
O 0.473 -2.826 -1.349
S 0.838 -1.476 -1.031
O -0.033 -0.390 -1.393
C 1.117 -1.407 0.671
C 1.352 -2.504 1.536
N 1.494 -2.112 2.787
N 1.365 -0.763 2.733
C 1.126 -0.291 1.499
N 1.071 1.075 1.241
C -0.059 1.623 1.013
C -1.409 0.982 1.046
C -2.312 1.528 -0.055
C -3.706 0.912 -0.011
C -4.440 1.191 1.296
C -3.701 0.629 2.500
S -2.057 1.354 2.712
C 2.429 -1.164 -1.772
C 2.951 0.243 -1.519
C 4.188 0.376 -2.399
S 3.807 -0.506 -3.952
C 2.324 -1.328 -3.284
H 1.398 -3.546 1.272
H 1.406 -0.221 3.579
H -0.041 2.692 0.812
H -1.310 -0.099 0.950
H -1.841 1.304 -1.013
H -2.381 2.614 0.051
H -4.291 1.295 -0.847
H -3.621 -0.169 -0.156
H -4.570 2.267 1.426
H -5.435 0.743 1.259
H -3.594 -0.454 2.416
H -4.227 0.845 3.429
H 3.100 -1.916 -1.352
H 2.187 0.958 -1.827
H 3.184 0.422 -0.470
H 5.056 -0.083 -1.931
H 4.417 1.415 -2.625
H 1.428 -0.838 -3.660
H 2.316 -2.372 -3.582

**O=S(=O)(c1cn[nH]c1/N=C\[C@@H]1CCCCS1)[C@H]1CCSC1, C13H19N3O2S3**

Harmonic vibrations (cm^-1): 23, 28, 38, 50, 53, 63, 89, 102, 119, 153, 162, 176, 204, 225, 261, 281, 292, 309, 335, 363, 368, 396, 403, 443, 453, 492, 506, 542, 558, 573, 598, 610, 667, 679, 689, 701, 716, 748, 783, 812, 829, 852, 891, 894, 895, 904, 934, 945, 946, 959, 996, 1001, 1033, 1045, 1077, 1077, 1103, 1104, 1122, 1124, 1134, 1143, 1164, 1192, 1199, 1207, 1231, 1236, 1241, 1264, 1287, 1296, 1304, 1306, 1318, 1329, 1340, 1352, 1366, 1369, 1379, 1394, 1396, 1407, 1450, 1470, 1480, 1484, 1488, 1498, 1499, 1507, 1514, 1581, 1712, 3025, 3031, 3033, 3043, 3051, 3063, 3070, 3070, 3078, 3080, 3087, 3095, 3109, 3122, 3123, 3134, 3145, 3264, 3663
Zero-point energy: 8.779 eV
Entropy at 298.15 K (vibrations below 60 cm^-1 counted as 60): 621.8 J/(mol K)
Rotational constants (GHz): 0.497, 0.142, 0.135

40
O=S(=O)(c1cn[nH]c1/N=C\[C@@H]1CCCCS1)[C@H]1CCSC1
O -0.004 -1.240 1.016
S -0.388 -1.933 -0.184
O 0.355 -3.076 -0.627
C -0.401 -0.799 -1.487
C -0.078 -1.060 -2.842
N -0.124 0.037 -3.571
N -0.486 1.008 -2.696
C -0.650 0.568 -1.438
N -1.117 1.407 -0.431
C -0.301 1.839 0.450
C 1.173 1.602 0.522
C 1.640 1.415 1.961
C 3.146 1.195 2.051
C 3.954 2.367 1.504
C 3.656 2.637 0.038
S 1.924 3.075 -0.255
C -2.078 -2.451 0.037
C -3.029 -1.319 0.402
C -4.410 -1.958 0.434
S -4.453 -3.147 -0.951
C -2.645 -3.140 -1.196
H 0.199 -2.004 -3.277
H -0.563 1.960 -3.007
H -0.723 2.486 1.216
H 1.439 0.729 -0.075
H 1.117 0.551 2.372
H 1.357 2.298 2.541
H 3.419 1.016 3.091
H 3.403 0.287 1.498
H 3.739 3.267 2.084
H 5.020 2.156 1.610
H 4.230 3.485 -0.336
H 3.902 1.768 -0.574
H -1.999 -3.161 0.866
H -2.767 -0.862 1.354
H -2.994 -0.547 -0.369
H -5.204 -1.228 0.298
H -4.575 -2.490 1.369
H -2.280 -4.157 -1.298
H -2.405 -2.579 -2.099